## Conformers of Fc1ccc(C=C=CCc2ccc(Cl)cc2)cc1 (calculated, gas phase, atoms numbered as in the SMILES, hydrogens last, from a machine-learned potential, ±0.4 kJ/mol)

| conformer | shape | energy above the lowest (kJ/mol) |
| --- | --- | --- |
| 1 | C4-C5-C6-C7 177°; C7-C8-C9-C10 107°; C8-C9-C10-C11 103° | 0.0 |
| 2 | C4-C5-C6-C7 -177°; C7-C8-C9-C10 11°; C8-C9-C10-C11 84° | 0.0 |
| 3 | C4-C5-C6-C7 -179°; C7-C8-C9-C10 111°; C8-C9-C10-C11 97° | 0.3 |
| 4 | C4-C5-C6-C7 179°; C7-C8-C9-C10 120°; C8-C9-C10-C11 96° | 2.9 |